# Computed reaction enthalpies from bond strengths (gas phase, 298.15 K, bond dissociation enthalpies in kcal/mol, from a machine-learned potential, ±0.5 kcal/mol)

CSCNC(=O)C(N)N(C)C + hydrogen bromide (Br) → CN(C)C(N)C(=O)NCBr + methanethiol (CS); broken C-S in CSCNC(=O)C(N)N(C)C 67.2, Br-H in hydrogen bromide (Br) 87.2; formed C-Br in CN(C)C(N)C(=O)NCBr 64.7, S-H in methanethiol (CS) 86.1; ΔH 154.4 - 150.8 = 3.6 kcal/mol